Conformers, calculated (gas phase, atoms numbered as in the SMILES, hydrogens last, ±0.4 kJ/mol)

**Nc1ccc(CC(O)=C=O)cc1**

conformer: shape | energy above the lowest (kJ/mol)
- 1: H13-N1-C2-C3 -156°; C4-C5-C6-C7 -77°; C5-C6-C7-O8 -60°; C6-C7-O8-H19 65° | 0.00
- 2: H13-N1-C2-C3 157°; C4-C5-C6-C7 66°; C5-C6-C7-O8 59°; C6-C7-O8-H19 -64° | 0.08
- 3: H13-N1-C2-C3 26°; C4-C5-C6-C7 -103°; C5-C6-C7-O8 60°; C6-C7-O8-H19 -64° | 0.21

**O=C(O)c1nn[nH]c1C(=O)O[C@H](O)CCO**

- 1: O1-C2-O3-H17 178°; O1-C2-C4-N5 -174°; N7-C8-C9-O10 8°; C8-C9-O11-C12 -173°; C9-O11-C12-O13 -70°; hydrogen bond O3-H···N5 2.04 Å; hydrogen bond O13-H···O10 2.28 Å; hydrogen bond O16-H···O1 1.99 Å | 0.00
- 2: O1-C2-O3-H17 1°; O1-C2-C4-N5 -155°; N7-C8-C9-O10 10°; C8-C9-O11-C12 -177°; C9-O11-C12-O13 -65°; hydrogen bond O13-H···O10 2.16 Å; hydrogen bond O16-H···O13 2.08 Å | 12.88
- 3: O1-C2-O3-H17 -179°; O1-C2-C4-N5 5°; N7-C8-C9-O10 169°; C8-C9-O11-C12 167°; C9-O11-C12-O13 -55°; hydrogen bond O3-H···O10 1.80 Å; hydrogen bond N7-H···O16 2.16 Å; hydrogen bond O13-H···O10 2.27 Å | 14.12
- 4: O1-C2-O3-H17 -179°; O1-C2-C4-N5 176°; N7-C8-C9-O10 171°; C8-C9-O11-C12 180°; C9-O11-C12-O13 -66°; hydrogen bond O3-H···N5 2.07 Å; hydrogen bond O13-H···O10 2.22 Å | 17.73
- 5: O1-C2-O3-H17 -1°; O1-C2-C4-N5 154°; N7-C8-C9-O10 -8°; C8-C9-O11-C12 -179°; C9-O11-C12-O13 -63°; hydrogen bond O13-H···O10 2.18 Å | 18.52

**C#CCC(=O)/C=C/C(C)=O**

- 1: C2-C3-C4-O5 -113°; C3-C4-C6-C7 4°; C6-C7-C8-C9 3° | 0.00
- 2: C2-C3-C4-O5 -133°; C3-C4-C6-C7 180°; C6-C7-C8-C9 0° | 0.90
- 3: C2-C3-C4-O5 -130°; C3-C4-C6-C7 -179°; C6-C7-C8-C9 -178° | 1.19
- 4: C2-C3-C4-O5 -138°; C3-C4-C6-C7 179°; C6-C7-C8-C9 179° | 1.38
- 5: C2-C3-C4-O5 0°; C3-C4-C6-C7 0°; C6-C7-C8-C9 -1° | 3.49

**C#CCC(=O)/C=C\C(C)=O**

- 1: C2-C3-C4-O5 -158°; C3-C4-C6-C7 53°; C6-C7-C8-C9 -155° | 0.00
- 2: C2-C3-C4-O5 -133°; C3-C4-C6-C7 179°; C6-C7-C8-C9 81° | 1.69
- 3: C2-C3-C4-O5 135°; C3-C4-C6-C7 -176°; C6-C7-C8-C9 82° | 2.76

**O=Cc1cccc(NCC(=O)O)c1**

- 1: O1-C2-C3-C4 -180°; C6-C7-N8-C9 166°; C7-N8-C9-C10 -164°; N8-C9-C10-O11 10°; C9-C10-O12-H21 -178° | 0.00
- 2: O1-C2-C3-C4 -179°; C6-C7-N8-C9 18°; C7-N8-C9-C10 163°; N8-C9-C10-O11 -9°; C9-C10-O12-H21 179° | 2.87
- 3: O1-C2-C3-C4 0°; C6-C7-N8-C9 -163°; C7-N8-C9-C10 163°; N8-C9-C10-O11 -10°; C9-C10-O12-H21 178° | 3.72
- 4: O1-C2-C3-C4 180°; C6-C7-N8-C9 164°; C7-N8-C9-C10 -66°; N8-C9-C10-O11 -18°; C9-C10-O12-H21 178° | 4.28
- 5: O1-C2-C3-C4 179°; C6-C7-N8-C9 22°; C7-N8-C9-C10 64°; N8-C9-C10-O11 18°; C9-C10-O12-H21 -177° | 6.90

**COc1cnccc1CCC[C@H]1CCCOCC1**

- 1: C1-O2-C3-C4 -1°; C7-C8-C9-C10 -98°; C8-C9-C10-C11 180°; C9-C10-C11-C12 176°; C10-C11-C12-C13 66° | 0.00
- 2: C1-O2-C3-C4 1°; C7-C8-C9-C10 0°; C8-C9-C10-C11 180°; C9-C10-C11-C12 -174°; C10-C11-C12-C13 174° | 2.10
- 3: C1-O2-C3-C4 -1°; C7-C8-C9-C10 -79°; C8-C9-C10-C11 -63°; C9-C10-C11-C12 174°; C10-C11-C12-C13 67° | 2.81
- 4: C1-O2-C3-C4 -2°; C7-C8-C9-C10 64°; C8-C9-C10-C11 59°; C9-C10-C11-C12 59°; C10-C11-C12-C13 57° | 3.10
- 5: C1-O2-C3-C4 0°; C7-C8-C9-C10 -18°; C8-C9-C10-C11 -68°; C9-C10-C11-C12 -176°; C10-C11-C12-C13 174° | 4.16